Tautomers, calculated (isolated molecules, 298.15 K, machine-learned potential, ±0.018 eV)

tautomer A: tautomer B; ΔH (A to B) (eV); ΔG (A to B) (eV)
- N#CCOC(O)C(O)=S: N#CCOC(=O)C(O)S; -0.405; -0.441
- N#CCOC(O)=C(O)S: N#CCOC(=O)C(O)S; -0.968; -0.966
- N#CCOC(O)C(=O)S: N#CCOC(=O)C(O)S; -0.228; -0.246